**Calculated enthalpies of isomers of C15H16O (gas phase, 298.15 K, machine-learned potential, ±0.3 kcal/mol)**

| isomer | enthalpy above the lowest of these (kcal/mol) |
| --- | --- |
| C#CCC(=C)CO/C=C/Cc1ccccc1 | 0.0 |
| C#CCC(=C)CO/C=C\Cc1ccccc1 | 0.3 |